# Reaction enthalpies from bond strengths (computed, gas phase, 298.15 K, bond dissociation enthalpies in kcal/mol, ±0.6 kcal/mol)

COCC=C=CC[Si](C)(C)C + CCl → C[Si](C)(C)C + COCC=C=CCCl: ΔH -1.1 kcal/mol
  broken: Si-C in COCC=C=CC[Si](C)(C)C 79.5, C-Cl in CCl 83.6
  formed: Si-C in C[Si](C)(C)C 93.0, C-Cl in COCC=C=CCCl 71.2